Distorted molecules, calculated positions (Å) and forces (meV/Å, ±9). Atoms in the order of the SMILES, hydrogens last

## N#Cc1ccc(C[C@@H](C#N)C(=O)O)cc1

Energy above the relaxed shape: 1201 meV

atom x y z Fx Fy Fz
N1 3.979 2.348 2.485 13428 5322 5954
C2 3.067 1.987 2.088 -15630 -6203 -7082
C3 1.768 1.469 1.450 2677 655 1193
C4 1.108 0.380 2.036 1834 1268 884
C5 -0.032 -0.054 1.478 -2492 -2106 -452
C6 -0.563 0.492 0.310 849 430 29
C7 -1.793 -0.057 -0.334 -893 2286 -117
C8 -1.539 -1.045 -1.429 -317 -1419 -569
C9 -0.730 -0.527 -2.525 1432 1688 -2491
N10 -0.145 -0.012 -3.418 -1479 -1377 2323
C11 -0.939 -2.295 -0.828 1656 -1565 -503
O12 -1.276 -2.795 0.208 -232 302 -67
O13 0.051 -2.851 -1.620 -686 -255 1001
C14 0.135 1.556 -0.255 -600 626 -1615
C15 1.320 2.042 0.273 -293 216 338
H16 1.518 -0.041 2.947 -150 -52 -141
H17 -0.590 -0.916 1.895 551 628 -68
H18 -2.458 -0.472 0.399 -166 -462 312
H19 -2.340 0.819 -0.762 303 -702 137
H20 -2.495 -1.426 -1.860 465 499 218
H21 0.349 -3.695 -1.189 -503 1143 -374
H22 -0.220 2.058 -1.188 120 -659 861
H23 1.796 2.894 -0.202 125 -263 234

## CC(=O)[C@@H](O)B(O)O

Energy above the relaxed shape: 604 meV

atom x y z Fx Fy Fz
C1 -1.953 -0.216 0.392 -1958 1178 -1682
C2 -0.781 -0.928 0.002 3369 -1594 -1419
O3 -0.743 -1.931 -0.700 -992 150 258
C4 0.586 -0.424 0.411 -178 -218 -2495
O5 1.630 -1.356 0.062 378 2596 1443
B6 0.881 1.010 -0.219 3667 -877 -1741
O7 0.201 2.133 -0.011 -1000 179 562
O8 2.090 1.092 -0.987 -1494 -1026 916
H9 -1.862 0.874 0.293 146 -380 135
H10 -2.201 -0.458 1.375 -453 -291 1750
H11 -2.752 -0.571 -0.271 -10 223 333
H12 0.518 -0.251 1.420 254 130 2900
H13 1.212 -2.076 -0.348 -1244 -1618 -987
H14 0.655 2.884 -0.375 200 408 -276
H15 2.495 0.190 -1.068 -687 1144 301

## COC[C@@H](O)[C@H](O)CC(=O)O

Energy above the relaxed shape: 6305 meV

atom x y z Fx Fy Fz
C1 -2.263 -2.111 -1.744 1522 -8417 8790
O2 -1.280 -1.343 -1.353 -1290 5882 -3548
C3 -0.577 -1.528 -0.290 2920 -2877 5166
C4 0.515 -0.390 -0.095 -2045 -5755 7355
O5 1.556 -0.484 -0.862 2616 934 -5044
C6 -0.103 0.883 0.120 5545 2620 -4016
O7 -0.396 1.306 -1.242 -711 767 58
C8 1.040 1.889 0.589 -1478 2701 -1157
C9 1.301 1.879 2.145 -1653 -130 -11297
O10 0.696 1.093 2.702 -2626 -3933 6516
O11 2.172 2.735 2.308 3959 1673 8534
H12 -2.862 -2.581 -0.793 -79 2286 -1820
H13 -1.821 -3.161 -1.777 100 396 -1207
H14 -2.720 -1.977 -2.564 -3392 1984 -5639
H15 -1.130 -1.748 0.814 573 1061 -2778
H16 -0.097 -2.534 -0.467 464 610 688
H17 0.967 -0.766 1.088 -1284 1027 -3069
H18 1.351 -0.079 -1.772 362 -729 2028
H19 -0.876 0.912 0.739 -3333 32 2570
H20 -1.030 0.691 -1.645 205 81 488
H21 0.465 2.907 0.404 1503 -1522 217
H22 2.047 1.952 -0.014 -2286 -530 970
H23 2.284 2.477 3.451 408 1837 -3804

## CSCCCC(C)C

Energy above the relaxed shape: 1514 meV

atom x y z Fx Fy Fz
C1 -0.575 -2.058 -2.766 960 -21 -2658
S2 0.441 -2.201 -1.298 -714 -863 8
C3 1.093 -0.596 -1.282 5495 897 1540
C4 0.221 0.554 -1.072 -2496 1662 462
C5 -0.738 0.469 0.199 1047 3227 -2631
C6 0.008 0.346 1.453 1030 472 1996
C7 -0.993 0.286 2.603 452 -4758 -1943
C8 0.942 1.550 1.685 1494 -1447 1909
H9 0.101 -1.725 -3.692 -1249 -681 1914
H10 -1.397 -1.319 -2.734 293 -631 326
H11 -0.927 -3.091 -3.018 34 1056 306
H12 1.763 -0.403 -2.181 -912 -409 748
H13 1.951 -0.564 -0.381 -2107 -454 -2060
H14 0.778 1.534 -1.076 -445 -1102 -46
H15 -0.482 0.559 -1.918 187 465 -16
H16 -1.385 1.446 0.132 1013 -1794 450
H17 -1.335 -0.363 0.051 -1506 -1561 -237
H18 0.614 -0.589 1.447 -414 532 5
H19 -1.652 -0.635 2.361 848 1333 831
H20 -0.571 0.194 3.557 775 -371 1286
H21 -1.603 1.077 2.608 -2319 3230 -141
H22 1.787 1.536 0.979 -453 410 80
H23 1.460 1.441 2.751 -1206 388 -2063
H24 0.346 2.451 1.652 194 423 -68

## N#CCC(=O)C(=O)C(F)(F)F

Energy above the relaxed shape: 331 meV

atom x y z Fx Fy Fz
N1 -2.487 3.060 0.174 2325 -4182 603
C2 -1.939 2.002 0.347 -2797 4237 -493
C3 -1.416 0.684 0.662 1416 761 190
C4 -0.165 0.420 -0.157 702 1807 -1019
O5 0.318 1.189 -0.980 -821 -1008 1083
C6 0.523 -0.860 0.154 630 -2135 -154
O7 0.097 -1.659 0.945 -396 255 402
C8 1.788 -1.276 -0.635 853 976 -1656
F9 1.532 -1.247 -1.982 10 -354 1373
F10 2.751 -0.364 -0.422 -217 -393 163
F11 2.266 -2.474 -0.319 -681 723 -24
H12 -2.105 -0.098 0.492 -978 -740 -257
H13 -1.148 0.624 1.726 -46 53 -211

## N#CBCc1ccncc1

Energy above the relaxed shape: 1043 meV

atom x y z Fx Fy Fz
N1 -1.975 1.289 2.944 32 -13 -13
C2 -0.996 0.793 2.568 -43 15 16
B3 0.286 0.092 2.086 16 -14 0
C4 0.174 -1.195 1.216 -19 14 1
C5 0.126 -0.503 -0.133 340 -170 206
C6 1.294 -0.203 -0.834 3590 -1119 1473
C7 1.200 0.468 -2.046 406 -37 -22
N8 0.047 0.866 -2.589 -29 -54 108
C9 -1.065 0.594 -1.903 -59 25 -24
C10 -1.080 -0.072 -0.684 34 50 -75
H11 1.328 0.608 2.310 1 7 5
H12 1.049 -1.837 1.273 -6 19 -23
H13 -0.734 -1.770 1.376 -19 -2 5
H14 2.551 -0.588 -0.333 -4256 1298 -1681
H15 2.095 0.696 -2.610 -12 6 -1
H16 -1.993 0.928 -2.350 15 -12 8
H17 -2.017 -0.253 -0.174 9 -10 14

## Fc1ccc(CSSCc2ccccc2)cc1

Energy above the relaxed shape: 2974 meV

atom x y z Fx Fy Fz
F1 2.872 -2.745 -3.606 2154 -658 -867
C2 1.923 -2.254 -2.883 -4268 -1781 -1058
C3 0.645 -2.858 -3.042 -1541 694 1336
C4 -0.464 -2.285 -2.319 2758 -211 -615
C5 -0.219 -1.152 -1.475 -4278 -1110 -852
C6 -1.376 -0.473 -0.803 -834 -3674 559
S7 -2.013 -1.549 0.686 650 449 -562
S8 -0.328 -1.807 1.811 -3 -1364 -1163
C9 -0.399 -0.505 2.972 -3681 3629 -2787
C10 -0.317 0.923 2.247 -1173 647 457
C11 0.972 1.415 1.801 -2901 -5027 2770
C12 1.076 2.523 1.131 -3245 3049 -1438
C13 -0.080 3.273 0.824 -2499 2800 -264
C14 -1.405 2.976 1.323 6399 -5182 1354
C15 -1.533 1.730 2.049 8656 1972 -2501
C16 0.976 -0.611 -1.402 3460 1701 -41
C17 2.017 -1.153 -2.166 4785 2700 2101
H18 0.534 -3.745 -3.674 -35 442 240
H19 -1.449 -2.694 -2.415 -295 -160 2
H20 -1.215 0.433 -0.365 881 2500 848
H21 -2.294 -0.449 -1.364 -184 23 -577
H22 0.389 -0.601 3.582 2816 -483 2486
H23 -1.372 -0.560 3.483 571 53 172
H24 1.750 0.696 1.965 745 171 60
H25 1.960 2.862 0.802 3085 1163 -1222
H26 -0.065 4.290 0.236 553 -2202 1072
H27 -2.237 3.450 1.138 -3865 3001 -1204
H28 -2.380 1.388 2.325 -5725 -2232 2029
H29 1.180 0.308 -0.833 -242 -604 -200
H30 3.150 -0.784 -2.074 -2742 -305 -140

## NC(=S)NCCO

Energy above the relaxed shape: 3177 meV

atom x y z Fx Fy Fz
N1 -0.597 1.234 1.315 -6026 -912 718
C2 -1.540 0.185 0.859 -3485 6519 11985
S3 -3.086 -0.304 1.693 2644 1261 -1199
N4 -1.158 -0.406 -0.077 3830 -6637 -13197
C5 -0.206 0.081 -1.077 4336 2735 -730
C6 1.320 -0.419 -0.844 -3455 -470 3745
O7 1.831 0.067 0.544 -2605 170 -3599
H8 -0.996 1.458 2.236 955 270 -554
H9 0.349 1.034 1.260 1914 -732 93
H10 -1.743 -1.076 -0.589 -189 202 1333
H11 -0.388 -0.263 -2.137 -572 369 1376
H12 -0.068 1.267 -1.041 -1047 -2494 -129
H13 2.025 -0.456 -1.601 1409 1858 -1706
H14 1.188 -1.482 -0.801 -240 -1004 1002
H15 2.599 -0.433 0.519 2533 -1135 862